Computed positions (Å) and forces (eV/Å, ±0.009), distorted molecules. Atoms in the order of the SMILES, hydrogens last

# CN(C)/N=C\C=C\C(C)(C)C

Energy above the relaxed shape: 1.643 eV

C1: at (0.077, 0.721, 3.042); force (1.907, 2.151, 0.853)
N2: at (1.488, 0.745, 2.454); force (-3.815, -0.534, -1.780)
C3: at (2.356, 1.218, 3.396); force (2.136, 4.609, 0.168)
N4: at (1.891, -0.557, 2.065); force (0.168, 0.709, 1.899)
C5: at (1.309, -1.045, 1.060); force (0.175, 0.431, -0.869)
C6: at (0.516, -0.409, 0.070); force (-0.572, 2.591, 1.713)
C7: at (-0.110, -0.972, -0.912); force (-0.452, -2.671, -2.255)
C8: at (-0.978, -0.352, -2.013); force (3.370, -0.987, -0.590)
C9: at (-0.194, -0.656, -3.357); force (-3.457, 0.194, 0.391)
C10: at (-2.228, -1.072, -2.006); force (-5.154, -1.989, -0.395)
C11: at (-1.162, 1.107, -1.885); force (0.288, 1.014, 3.197)
H12: at (-0.613, 0.303, 2.390); force (-1.213, -0.148, -1.660)
H13: at (0.052, 0.047, 3.868); force (0.283, -0.467, 1.121)
H14: at (-0.215, 1.780, 3.431); force (0.563, -1.902, -1.023)
H15: at (3.351, 1.274, 2.953); force (0.095, -0.069, 0.152)
H16: at (2.113, 2.333, 3.683); force (0.202, -2.087, -0.543)
H17: at (2.409, 0.664, 4.258); force (0.072, -1.495, 2.360)
H18: at (1.620, -1.996, 0.830); force (0.665, -2.358, -0.436)
H19: at (0.345, 0.631, 0.225); force (0.089, 0.840, 0.149)
H20: at (0.117, -2.072, -1.012); force (-0.678, 0.941, -0.230)
H21: at (-0.883, -0.306, -4.151); force (0.435, -0.243, 0.098)
H22: at (0.685, -0.114, -3.439); force (1.825, 0.791, 0.035)
H23: at (-0.081, -1.715, -3.467); force (0.383, -0.543, -0.106)
H24: at (-2.166, -2.182, -2.178); force (0.440, 0.920, 0.415)
H25: at (-3.032, -0.807, -2.822); force (1.734, 0.150, 1.196)
H26: at (-2.812, -0.937, -1.033); force (0.889, -0.158, -1.091)
H27: at (-0.180, 1.618, -1.893); force (-0.594, -0.082, 0.155)
H28: at (-1.721, 1.334, -0.879); force (1.087, -0.167, -1.769)
H29: at (-1.750, 1.481, -2.668); force (-0.874, 0.559, -1.155)

# CC(C)(C)C(=O)C(=O)C1CC1

Energy above the relaxed shape: 0.450 eV

C1: at (0.618, -1.770, 1.500); force (0.974, -0.014, 1.848)
C2: at (-0.470, -0.742, 1.407); force (-0.502, 0.823, -2.148)
C3: at (-1.655, -1.333, 0.630); force (-1.411, 0.244, 0.708)
C4: at (-0.903, -0.223, 2.744); force (-0.254, -1.603, 0.464)
C5: at (0.010, 0.473, 0.581); force (0.317, 0.566, 0.710)
O6: at (0.101, 1.573, 1.091); force (-0.046, -0.067, -0.179)
C7: at (0.436, 0.348, -0.890); force (-0.172, -1.571, 0.245)
O8: at (0.516, -0.778, -1.360); force (0.175, 0.437, -0.225)
C9: at (0.698, 1.557, -1.652); force (0.119, 2.105, 1.535)
C10: at (1.748, 1.555, -2.755); force (-1.431, -3.843, 0.676)
C11: at (0.279, 1.543, -3.059); force (0.830, 2.100, -1.148)
H12: at (1.489, -1.334, 2.021); force (-0.186, -0.089, -0.199)
H13: at (0.967, -2.132, 0.561); force (-0.051, -0.337, -0.670)
H14: at (0.298, -2.590, 2.162); force (-0.039, 0.103, -0.443)
H15: at (-2.083, -2.144, 1.255); force (0.256, 0.207, -0.508)
H16: at (-1.393, -1.698, -0.364); force (0.001, 0.002, 0.293)
H17: at (-2.483, -0.576, 0.548); force (0.753, -0.579, -0.092)
H18: at (-0.068, 0.173, 3.270); force (0.510, 0.507, 0.508)
H19: at (-1.291, -1.078, 3.303); force (0.171, -0.075, 0.151)
H20: at (-1.715, 0.462, 2.720); force (-0.408, 0.856, -0.318)
H21: at (0.589, 2.512, -1.082); force (0.044, -1.096, -0.568)
H22: at (2.331, 2.385, -2.832); force (1.237, 2.149, -0.389)
H23: at (2.249, 0.574, -2.831); force (-0.200, 0.734, -0.098)
H24: at (-0.065, 2.489, -3.489); force (-0.265, -0.495, 0.303)
H25: at (-0.148, 0.664, -3.432); force (-0.421, -1.067, -0.455)

# CP(C)[C@H]1C[C@@H]1C(C)(C)C

Energy above the relaxed shape: 1.265 eV

C1: at (0.017, 2.043, -2.214); force (-1.495, -0.931, 0.680)
P2: at (1.373, 0.842, -1.794); force (1.203, 1.989, -1.532)
C3: at (1.463, -0.007, -3.465); force (-0.645, 0.159, 1.805)
C4: at (0.551, -0.313, -0.760); force (-0.554, -0.583, -0.459)
C5: at (1.454, -1.192, 0.087); force (0.132, 3.613, 0.060)
C6: at (0.593, -0.043, 0.703); force (1.327, -1.423, -0.938)
C7: at (-0.557, -0.336, 1.567); force (-1.900, 0.632, 1.549)
C8: at (-1.560, 0.902, 1.442); force (2.583, -0.861, 5.982)
C9: at (-1.338, -1.645, 1.266); force (-0.927, 3.258, -2.118)
C10: at (-0.064, -0.380, 3.025); force (0.084, -2.975, 1.127)
H11: at (0.235, 2.788, -2.964); force (0.443, -0.103, -0.350)
H12: at (-0.272, 2.617, -1.317); force (0.104, -0.351, -0.192)
H13: at (-0.901, 1.455, -2.544); force (0.942, 0.753, 0.282)
H14: at (0.464, -0.390, -3.609); force (-0.228, -0.325, -0.541)
H15: at (2.167, -0.804, -3.335); force (0.362, -0.520, -0.312)
H16: at (1.749, 0.669, -4.246); force (0.171, 0.317, -0.259)
H17: at (-0.349, -0.757, -1.196); force (0.164, -0.073, 0.357)
H18: at (1.063, -2.101, 0.295); force (-0.636, -2.815, 0.465)
H19: at (2.535, -1.039, 0.021); force (-0.524, -0.195, 0.030)
H20: at (1.149, 0.801, 1.043); force (0.384, 0.586, -0.114)
H21: at (-1.001, 1.808, 1.833); force (-0.625, -0.768, -0.958)
H22: at (-2.376, 0.762, 2.192); force (0.280, 0.007, -0.965)
H23: at (-1.833, 0.935, 0.496); force (-1.660, 0.738, -4.230)
H24: at (-2.192, -1.610, 1.917); force (-0.369, -0.495, 0.177)
H25: at (-1.689, -1.629, 0.176); force (0.288, -0.127, 1.529)
H26: at (-0.730, -2.459, 1.401); force (1.217, -2.157, 0.537)
H27: at (-0.869, -0.559, 3.791); force (0.272, 0.317, -0.974)
H28: at (0.596, -1.350, 3.191); force (-0.833, 2.113, -0.440)
H29: at (0.447, 0.509, 3.361); force (0.443, 0.217, -0.198)